Distorted molecules, calculated forces (kJ/mol/Å, ±0.9) and positions (Å). Atoms in the order of the SMILES, hydrogens last

Cc1ccc(/N=C\C=C/c2ccco2)cc1:

Energy above the relaxed shape: 250.8 kJ/mol

atom Fx Fy Fz x y z
C1 377.8 -30.7 20.1 -2.378 -2.794 3.871
C2 291.1 55.1 77.3 -1.563 -1.798 3.127
C3 -166.0 -73.9 125.9 -0.134 -1.592 3.411
C4 420.5 -490.8 468.4 0.602 -0.557 2.813
C5 310.1 606.2 -482.9 0.024 0.051 1.844
N6 -216.1 -110.0 691.3 0.874 1.130 1.138
C7 159.0 -163.0 -611.9 0.958 1.140 -0.060
C8 -51.2 255.0 -56.7 0.582 -0.016 -0.992
C9 85.6 -164.0 -20.1 0.573 0.110 -2.348
C10 -189.1 -185.7 -279.6 1.108 1.125 -3.239
C11 167.7 195.0 515.4 1.071 1.134 -4.683
C12 -58.9 56.9 -337.5 1.668 2.373 -4.999
C13 -7.6 -116.2 233.2 1.794 3.112 -3.898
O14 91.5 301.5 9.5 1.474 2.279 -2.793
C15 -587.3 94.6 -282.2 -1.238 -0.055 1.543
C16 -70.4 69.1 -99.1 -2.081 -0.978 2.177
H17 -37.4 -92.7 -32.9 -2.157 -3.743 3.442
H18 -330.4 50.0 -2.1 -3.347 -2.533 3.830
H19 -25.0 3.6 41.3 -2.002 -2.848 4.882
H20 0.7 70.4 -84.6 0.259 -2.235 4.236
H21 -228.1 16.0 -21.6 1.749 -0.486 3.008
H22 -64.6 -21.1 -8.0 1.626 1.907 -0.493
H23 10.3 -44.7 37.6 0.080 -0.866 -0.588
H24 -6.9 94.3 30.9 0.328 -0.833 -2.893
H25 -68.9 -254.0 -215.3 0.884 0.306 -5.208
H26 -11.7 -30.1 137.1 1.835 2.730 -6.052
H27 30.6 37.7 -23.8 2.044 4.097 -3.588
H28 123.4 -135.6 148.6 -1.741 0.639 0.741
H29 51.8 7.3 21.7 -3.138 -1.038 1.880

NCC(=O)/C=C\C(F)(F)F:

Energy above the relaxed shape: 348.1 kJ/mol

atom Fx Fy Fz x y z
N1 -739.5 -704.4 -9.9 2.406 -0.931 -0.941
C2 186.4 296.5 65.2 1.374 -0.593 0.038
C3 -193.6 -567.5 535.4 0.692 0.857 -0.294
O4 105.7 387.0 -433.7 1.052 1.357 -1.251
C5 1745.5 697.7 -486.5 -0.477 1.332 0.781
C6 -1610.2 -645.6 273.4 -1.469 0.758 0.888
C7 341.7 -366.8 13.7 -2.193 -0.393 0.226
F8 16.7 63.8 -37.6 -3.473 -0.272 0.045
F9 -139.1 67.6 14.2 -1.498 -0.741 -0.907
F10 -31.4 250.2 -54.2 -2.053 -1.637 0.970
H11 405.0 560.4 -162.2 2.957 -0.278 -1.208
H12 177.1 41.4 141.2 1.811 -1.194 -1.804
H13 -27.6 32.3 46.0 1.947 -0.470 0.957
H14 -48.4 -88.5 -53.3 0.638 -1.314 0.297
H15 -151.9 -24.6 66.2 0.051 2.218 1.168
H16 -36.5 0.7 81.9 -2.222 1.225 1.499